Vibrations (calculated, gas phase, harmonic)

COc1ccc(CCC2CCC2)cc1, C13H18O:

Vibrational wavenumbers, cm⁻¹: 28, 32, 55, 88, 120, 141, 157, 238, 243, 269, 340, 360, 407, 422, 423, 476, 524, 566, 612, 647, 718, 733, 753, 787, 821, 828, 838, 882, 910, 925, 940, 948, 965, 976, 985, 1012, 1031, 1072, 1085, 1114, 1130, 1147, 1183, 1187, 1195, 1211, 1214, 1230, 1237, 1257, 1266, 1269, 1284, 1290, 1297, 1335, 1343, 1353, 1374, 1407, 1453, 1479, 1481, 1486, 1490, 1494, 1506, 1517, 1518, 1555, 1630, 1666, 3012, 3019, 3032, 3042, 3046, 3052, 3062, 3067, 3078, 3086, 3105, 3111, 3129, 3157, 3168, 3169, 3204, 3218
Zero-point energy: 740.0 kJ/mol
Entropy at 298.15 K (vibrations below 60 cm^-1 counted as 60): 485.3 J/(mol K)
Rotational constants (GHz): 1.402, 0.312, 0.287

COc1ccc(CC[C@@H]2CO2)cc1, C11H14O2:

Vibrational wavenumbers, cm⁻¹: 30, 38, 62, 98, 129, 162, 228, 250, 273, 346, 362, 418, 424, 433, 505, 525, 577, 647, 718, 733, 763, 826, 829, 841, 855, 898, 943, 953, 976, 986, 1029, 1038, 1083, 1098, 1121, 1132, 1162, 1175, 1183, 1196, 1202, 1214, 1235, 1264, 1286, 1293, 1336, 1341, 1362, 1372, 1453, 1460, 1479, 1480, 1497, 1506, 1518, 1536, 1556, 1630, 1665, 3020, 3032, 3044, 3083, 3088, 3096, 3110, 3138, 3157, 3166, 3173, 3204, 3204, 3218
Zero-point energy: 600.9 kJ/mol
Entropy at 298.15 K (vibrations below 60 cm^-1 counted as 60): 463.2 J/(mol K)
Rotational constants (GHz): 1.765, 0.374, 0.340

COc1ccc(CCCC(C)=O)cc1, C12H16O2:

Vibrational wavenumbers, cm⁻¹: 16, 37, 48, 66, 104, 126, 135, 181, 240, 254, 268, 325, 356, 389, 413, 425, 462, 475, 523, 558, 611, 647, 711, 727, 768, 798, 826, 833, 845, 894, 937, 953, 970, 977, 1020, 1031, 1061, 1084, 1102, 1127, 1173, 1183, 1195, 1207, 1213, 1215, 1238, 1285, 1300, 1336, 1342, 1371, 1384, 1390, 1414, 1453, 1456, 1474, 1479, 1482, 1486, 1503, 1506, 1518, 1555, 1629, 1665, 1772, 3020, 3025, 3040, 3043, 3050, 3069, 3087, 3095, 3111, 3111, 3158, 3162, 3166, 3169, 3204, 3217
Zero-point energy: 671.5 kJ/mol
Entropy at 298.15 K (vibrations below 60 cm^-1 counted as 60): 501.8 J/(mol K)
Rotational constants (GHz): 1.233, 0.366, 0.314

COc1ccc(CCF)cc1, C9H11FO:

Vibrational wavenumbers, cm⁻¹: 36, 61, 101, 106, 194, 237, 270, 314, 354, 387, 424, 466, 531, 568, 647, 730, 772, 796, 825, 841, 857, 948, 976, 1031, 1052, 1057, 1083, 1086, 1132, 1184, 1196, 1213, 1230, 1235, 1288, 1314, 1321, 1336, 1354, 1424, 1454, 1480, 1500, 1507, 1518, 1525, 1556, 1630, 1666, 3021, 3052, 3060, 3089, 3097, 3122, 3159, 3170, 3171, 3206, 3220
Zero-point energy: 479.6 kJ/mol
Entropy at 298.15 K (vibrations below 60 cm^-1 counted as 60): 425.5 J/(mol K)
Rotational constants (GHz): 3.701, 0.448, 0.420

COc1ccc(CCS(C)(=O)=O)cc1, C10H14O3S:

Vibrational wavenumbers, cm⁻¹: 36, 47, 58, 99, 139, 157, 199, 208, 250, 262, 293, 326, 347, 364, 421, 424, 452, 479, 510, 525, 568, 646, 672, 715, 726, 759, 827, 831, 842, 914, 938, 959, 975, 978, 990, 1028, 1039, 1081, 1123, 1151, 1178, 1183, 1198, 1214, 1231, 1240, 1288, 1320, 1338, 1348, 1356, 1370, 1385, 1448, 1455, 1461, 1464, 1480, 1486, 1507, 1518, 1556, 1629, 1665, 3022, 3046, 3060, 3061, 3091, 3108, 3121, 3159, 3164, 3165, 3180, 3187, 3205, 3221
Zero-point energy: 600.9 kJ/mol
Entropy at 298.15 K (vibrations below 60 cm^-1 counted as 60): 492.3 J/(mol K)
Rotational constants (GHz): 1.360, 0.317, 0.300

CP(C)CCC(F)F, C5H11F2P:

Vibrational wavenumbers, cm⁻¹: 37, 66, 116, 127, 189, 197, 219, 254, 292, 311, 384, 513, 648, 696, 727, 742, 793, 829, 866, 896, 915, 961, 970, 1069, 1083, 1172, 1198, 1238, 1316, 1322, 1332, 1394, 1406, 1419, 1464, 1469, 1474, 1478, 1482, 1486, 3022, 3026, 3033, 3051, 3087, 3098, 3105, 3112, 3113, 3125, 3128
Zero-point energy: 409.4 kJ/mol
Entropy at 298.15 K (vibrations below 60 cm^-1 counted as 60): 420.7 J/(mol K)
Rotational constants (GHz): 3.211, 0.743, 0.695